## Calculated bond strengths (isolated molecules, 298.15 K, ±0.5 kcal/mol)

### O=CC1CC(Cl)CO1

| bond | radicals formed | bond dissociation enthalpy (kcal/mol) |
| --- | --- | --- |
| C-C | [CH]=O (formyl radical) + ClC1C[CH]OC1 | 78.2 |
| C-H | O=C[C]1CC(Cl)CO1 + [H] (hydrogen atom) | 80.1 |
| C-Cl | O=CC1C[CH]CO1 + [Cl] (chlorine atom) | 83.4 |
| C-H | O=[C]C1CC(Cl)CO1 + [H] (hydrogen atom) | 90.5 |
| C-H | O=CC1CC(Cl)[CH]O1 + [H] (hydrogen atom) | 91.8 |
| C-H | O=CC1C[C](Cl)CO1 + [H] (hydrogen atom) | 97.8 |
| C-H | O=CC1[CH]C(Cl)CO1 + [H] (hydrogen atom) | 97.9 |

### O=CC1CC(O)CO1

| bond | radicals formed | bond dissociation enthalpy (kcal/mol) |
| --- | --- | --- |
| C-C | [CH]=O (formyl radical) + OC1C[CH]OC1 | 78.0 |
| C-H | O=C[C]1CC(O)CO1 + [H] (hydrogen atom) | 80.7 |
| C-H | O=[C]C1CC(O)CO1 + [H] (hydrogen atom) | 90.2 |
| C-H | O=CC1CC(O)[CH]O1 + [H] (hydrogen atom) | 94.3 |
| C-O | O=CC1C[CH]CO1 + [OH] (hydroxyl radical) | 95.4 |
| C-H | O=CC1C[C](O)CO1 + [H] (hydrogen atom) | 97.3 |
| C-H | O=CC1[CH]C(O)CO1 + [H] (hydrogen atom) | 101.3 |
| O-H | [O]C1COC(C=O)C1 + [H] (hydrogen atom) | 106.2 |

### O=CC1COC(Br)C1

| bond | radicals formed | bond dissociation enthalpy (kcal/mol) |
| --- | --- | --- |
| C-Br | O=CC1C[CH]OC1 + [Br] (bromine atom) | 69.1 |
| C-C | [CH]=O (formyl radical) + BrC1C[CH]CO1 | 80.6 |
| C-H | O=C[C]1COC(Br)C1 + [H] (hydrogen atom) | 88.1 |
| C-H | O=[C]C1COC(Br)C1 + [H] (hydrogen atom) | 89.7 |
| C-H | O=CC1[CH]OC(Br)C1 + [H] (hydrogen atom) | 96.0 |
| C-H | O=CC1[CH]C(Br)OC1 + [H] (hydrogen atom) | 96.0 |
| C-H | O=CC1CO[C](Br)C1 + [H] (hydrogen atom) | 97.3 |

### O=CC1COC(C=O)C1

| bond | radicals formed | bond dissociation enthalpy (kcal/mol) |
| --- | --- | --- |
| C-C | O=CC1C[CH]OC1 + [CH]=O (formyl radical) | 77.9 |
| C-H | O=C[C]1CC(C=O)CO1 + [H] (hydrogen atom) | 80.0 |
| C-C | [CH]=O (formyl radical) + O=CC1C[CH]CO1 | 81.3 |
| C-H | O=C[C]1COC(C=O)C1 + [H] (hydrogen atom) | 88.4 |
| C-H | O=[C]C1CC(C=O)CO1 + [H] (hydrogen atom) | 89.5 |
| C-H | O=[C]C1COC(C=O)C1 + [H] (hydrogen atom) | 89.9 |
| C-H | O=CC1[CH]OC(C=O)C1 + [H] (hydrogen atom) | 93.4 |
| C-H | O=CC1[CH]C(C=O)OC1 + [H] (hydrogen atom) | 98.7 |